# Calculated bonds broken and formed (gas phase, 298.15 K, bond dissociation enthalpies in kJ/mol, ±3 kJ/mol)

O=C(CO)c1cccc(C(F)(F)F)c1 + CCl (chloromethane) -> CO (methanol) + O=C(CCl)c1cccc(C(F)(F)F)c1; broken O-C in O=C(CO)c1cccc(C(F)(F)F)c1 376.1, C-Cl in CCl (chloromethane) 349.7; formed O-C in CO (methanol) 384.1, C-Cl in O=C(CCl)c1cccc(C(F)(F)F)c1 314.6; ΔH 725.8 - 698.7 = 27.1 kJ/mol